Calculated bond dissociation enthalpy by substituent (gas phase, 298.15 K, ±2 kJ/mol):

substituent: molecule | product | bond dissociation enthalpy (kJ/mol)
cyclopropyl: CN(C)CC(=O)Nc1cccc(C2CC2)c1 | CN(C)CC([NH])=O + [c]1cccc(C2CC2)c1 | 479.1
H: CN(C)CC(=O)Nc1ccccc1 | CN(C)CC([NH])=O + [c]1ccccc1 | 479.4
methyl: Cc1cccc(NC(=O)CN(C)C)c1 | Cc1c[c]ccc1 + CN(C)CC([NH])=O | 479.7
ethyl: CCc1cccc(NC(=O)CN(C)C)c1 | CCc1c[c]ccc1 + CN(C)CC([NH])=O | 480.0
hydroxymethyl: CN(C)CC(=O)Nc1cccc(CO)c1 | CN(C)CC([NH])=O + OCc1c[c]ccc1 | 480.5
bromo: CN(C)CC(=O)Nc1cccc(Br)c1 | CN(C)CC([NH])=O + Brc1c[c]ccc1 | 480.6
chloro: CN(C)CC(=O)Nc1cccc(Cl)c1 | CN(C)CC([NH])=O + Clc1c[c]ccc1 | 480.6
tert-butyl: CN(C)CC(=O)Nc1cccc(C(C)(C)C)c1 | CN(C)CC([NH])=O + CC(C)(C)c1c[c]ccc1 | 480.9
ethynyl: C#Cc1cccc(NC(=O)CN(C)C)c1 | C#Cc1c[c]ccc1 + CN(C)CC([NH])=O | 481.0
vinyl: C=Cc1cccc(NC(=O)CN(C)C)c1 | C=Cc1c[c]ccc1 + CN(C)CC([NH])=O | 481.1
methoxycarbonyl: COC(=O)c1cccc(NC(=O)CN(C)C)c1 | COC(=O)c1c[c]ccc1 + CN(C)CC([NH])=O | 481.4
fluoro: CN(C)CC(=O)Nc1cccc(F)c1 | CN(C)CC([NH])=O + Fc1c[c]ccc1 | 481.5
amino: CN(C)CC(=O)Nc1cccc(N)c1 | CN(C)CC([NH])=O + Nc1c[c]ccc1 | 481.7
methylthio: CSc1cccc(NC(=O)CN(C)C)c1 | CSc1c[c]ccc1 + CN(C)CC([NH])=O | 482.9
formyl: CN(C)CC(=O)Nc1cccc(C=O)c1 | CN(C)CC([NH])=O + O=Cc1c[c]ccc1 | 483.2
trifluoromethyl: CN(C)CC(=O)Nc1cccc(C(F)(F)F)c1 | CN(C)CC([NH])=O + FC(F)(F)c1c[c]ccc1 | 483.3
hydroxy: CN(C)CC(=O)Nc1cccc(O)c1 | CN(C)CC([NH])=O + Oc1c[c]ccc1 | 483.8
cyano: CN(C)CC(=O)Nc1cccc(C#N)c1 | CN(C)CC([NH])=O + N#Cc1c[c]ccc1 | 483.8
acetamido: CC(=O)Nc1cccc(NC(=O)CN(C)C)c1 | CC(=O)Nc1c[c]ccc1 + CN(C)CC([NH])=O | 484.3
nitro: CN(C)CC(=O)Nc1cccc([N+](=O)[O-])c1 | CN(C)CC([NH])=O + O=[N+]([O-])c1c[c]ccc1 | 484.7

tert-butyl: CCc1ncccc1C(C)(C)C | CCc1nc[c]cc1C(C)(C)C + [H] | 472.5
isopropyl: CCc1ncccc1C(C)C | CCc1nc[c]cc1C(C)C + [H] | 472.8
methylthio: CCc1ncccc1SC | CCc1nc[c]cc1SC + [H] | 473.2
ethyl: CCc1cccnc1CC | CCc1c[c]cnc1CC + [H] | 473.3
hydroxy: CCc1ncccc1O | CCc1nc[c]cc1O + [H] | 473.3
vinyl: C=Cc1cccnc1CC | C=Cc1c[c]cnc1CC + [H] | 473.8
aminomethyl: CCc1ncccc1CN | CCc1nc[c]cc1CN + [H] | 473.8
bromo: CCc1ncccc1Br | CCc1nc[c]cc1Br + [H] | 474.2
hydroxymethyl: CCc1ncccc1CO | CCc1nc[c]cc1CO + [H] | 474.4
H: CCc1ccccn1 (2-ethylpyridine) | CCc1cc[c]cn1 + [H] | 474.8
cyano: CCc1ncccc1C#N | CCc1nc[c]cc1C#N + [H] | 477.6

H: O=C(NCBr)c1ccccc1 | O=C(NCBr)c1[c]cccc1 + [H] | 462.5
methyl: Cc1cccc(C(=O)NCBr)c1 | Cc1cc[c]c(C(=O)NCBr)c1 + [H] | 464.0
carbamoyl: NC(=O)c1cccc(C(=O)NCBr)c1 | NC(=O)c1cc[c]c(C(=O)NCBr)c1 + [H] | 464.3
cyclopropyl: O=C(NCBr)c1cccc(C2CC2)c1 | O=C(NCBr)c1[c]ccc(C2CC2)c1 + [H] | 464.4
vinyl: C=Cc1cccc(C(=O)NCBr)c1 | C=Cc1cc[c]c(C(=O)NCBr)c1 + [H] | 464.8
aminomethyl: NCc1cccc(C(=O)NCBr)c1 | NCc1cc[c]c(C(=O)NCBr)c1 + [H] | 464.8
isopropyl: CC(C)c1cccc(C(=O)NCBr)c1 | CC(C)c1cc[c]c(C(=O)NCBr)c1 + [H] | 464.8
formyl: O=Cc1cccc(C(=O)NCBr)c1 | O=Cc1cc[c]c(C(=O)NCBr)c1 + [H] | 465.2
acetyl: CC(=O)c1cccc(C(=O)NCBr)c1 | CC(=O)c1cc[c]c(C(=O)NCBr)c1 + [H] | 465.6
bromo: O=C(NCBr)c1cccc(Br)c1 | O=C(NCBr)c1[c]ccc(Br)c1 + [H] | 466.1
trifluoromethyl: O=C(NCBr)c1cccc(C(F)(F)F)c1 | O=C(NCBr)c1[c]ccc(C(F)(F)F)c1 + [H] | 466.1
chloro: O=C(NCBr)c1cccc(Cl)c1 | O=C(NCBr)c1[c]ccc(Cl)c1 + [H] | 466.3
hydroxy: O=C(NCBr)c1cccc(O)c1 | O=C(NCBr)c1[c]ccc(O)c1 + [H] | 467.0
fluoro: O=C(NCBr)c1cccc(F)c1 | O=C(NCBr)c1[c]ccc(F)c1 + [H] | 467.3
amino: Nc1cccc(C(=O)NCBr)c1 | Nc1cc[c]c(C(=O)NCBr)c1 + [H] | 467.5
carboxy: O=C(O)c1cccc(C(=O)NCBr)c1 | O=C(NCBr)c1[c]ccc(C(=O)O)c1 + [H] | 467.9
acetamido: CC(=O)Nc1cccc(C(=O)NCBr)c1 | CC(=O)Nc1cc[c]c(C(=O)NCBr)c1 + [H] | 468.4
methoxycarbonyl: COC(=O)c1cccc(C(=O)NCBr)c1 | COC(=O)c1cc[c]c(C(=O)NCBr)c1 + [H] | 468.6
nitro: O=C(NCBr)c1cccc([N+](=O)[O-])c1 | O=C(NCBr)c1[c]ccc([N+](=O)[O-])c1 + [H] | 468.9
methylsulfonyl: CS(=O)(=O)c1cccc(C(=O)NCBr)c1 | CS(=O)(=O)c1cc[c]c(C(=O)NCBr)c1 + [H] | 469.7